**Conformers, computed (isolated molecules, atoms numbered as in the SMILES, hydrogens last, ±0.4 kJ/mol)**

CC(=O)/C(CO)=N\O:

| conformer | shape | relative energy (kJ/mol) |
| --- | --- | --- |
| 1 | C1-C2-C4-C5 5°; C2-C4-C5-O6 69°; C4-C5-O6-H14 67°; C4-N7-O8-H15 -1°; hydrogen bond O8-H···O3 1.67 Å | 0.00 |
| 2 | C1-C2-C4-C5 179°; C2-C4-C5-O6 62°; C4-C5-O6-H14 -68°; C4-N7-O8-H15 -180°; hydrogen bond O6-H···O3 2.16 Å | 2.21 |
| 3 | C1-C2-C4-C5 121°; C2-C4-C5-O6 -178°; C4-C5-O6-H14 -11°; C4-N7-O8-H15 -178°; hydrogen bond O6-H···N7 2.08 Å | 9.69 |
| 4 | C1-C2-C4-C5 -113°; C2-C4-C5-O6 66°; C4-C5-O6-H14 72°; C4-N7-O8-H15 177° | 10.20 |

CC/C(=N/C1CCC1)O/N=C(\C)c1nc(C(=O)Cl)c(Cl)s1:

| conformer | shape | relative energy (kJ/mol) |
| --- | --- | --- |
| 1 | C1-C2-C3-N4 -2°; C3-N4-C5-C6 -74°; C2-C3-O9-N10 5°; C3-O9-N10-C11 -179°; N10-C11-C13-N14 -180° | 0.00 |
| 2 | C1-C2-C3-N4 0°; C3-N4-C5-C6 83°; C2-C3-O9-N10 -1°; C3-O9-N10-C11 -179°; N10-C11-C13-N14 -179° | 5.90 |
| 3 | C1-C2-C3-N4 106°; C3-N4-C5-C6 86°; C2-C3-O9-N10 -13°; C3-O9-N10-C11 178°; N10-C11-C13-N14 179° | 7.68 |
| 4 | C1-C2-C3-N4 0°; C3-N4-C5-C6 56°; C2-C3-O9-N10 -1°; C3-O9-N10-C11 -179°; N10-C11-C13-N14 -179° | 11.89 |